Tautomeric equilibria, computed (gas phase, 298.15 K, ±0.011 to 0.02 eV)

| tautomer A | tautomer B | ΔH (A to B) (eV) | ΔG (A to B) (eV) |
| --- | --- | --- | --- |
| CC(=O)Oc1cccc(C2CC2)n1 | C=C(O)Oc1cccc(C2CC2)n1 | 0.907 | 0.956 |
| CC(=O)C=N | C=C(O)C=N | 0.190 | 0.244 |